Bond dissociation enthalpies, computed (gas phase, 298.15 K, ±0.4 kcal/mol)

C=C=CCC=O:

bond: radicals formed | bond dissociation enthalpy (kcal/mol)
C-C: [CH]=C=C + [CH2]C=O | 72.0
C-C: [CH2]C=C=C + formyl radical, [CH]=O | 70.1
C-H: [CH]=C=CCC=O + hydrogen atom, [H] | 89.6
C-H: C=C=[C]CC=O + hydrogen atom, [H] | 89.0
C-H: C=C=C[CH]C=O + hydrogen atom, [H] | 80.2
C-H: C=C=CC[C]=O + hydrogen atom, [H] | 89.0

C=CC=CS(C)=O:

C-C: vinyl radical, [CH]=C + [CH]=CS(C)=O | 115.7
C-S: [CH]=CC=C + C[S]=O | 65.5
C-S: C=CC=C[S]=O + methyl radical, [CH3] | 49.5
C-H: [CH]=CC=CS(C)=O + hydrogen atom, [H] | 112.2
C-H: C=[C]C=CS(C)=O + hydrogen atom, [H] | 102.6
C-H: C=C[C]=CS(C)=O + hydrogen atom, [H] | 102.6
C-H: C=CC=[C]S(C)=O + hydrogen atom, [H] | 109.1
C-H: [CH2]S(=O)C=CC=C + hydrogen atom, [H] | 102.3